Computed electron affinities of radicals (isolated molecules, 298.15 K, ±0.5 kcal/mol)

radical: anion, electron affinity (kcal/mol)
O=C(O)C1CCCC(C(=O)O)[N]1: O=C(O)C1CCCC(C(=O)O)[N-]1, 65.8
[C]#Cc1ccnc(OC)n1: [C-]#Cc1ccnc(OC)n1, 87.1